**Torsional energies, calculated (gas phase, the rest relaxed at each angle, atoms numbered as in the SMILES, hydrogens last, machine-learned potential, ±0.1 kcal/mol)**

COc1ccc([C@@H]2CSCS2)cc1:

| C1-O2-C3-C4 angle (degrees) | torsional energy (kcal/mol) |
| --- | --- |
| -150 | 1.3 |
| -120 | 3.0 |
| -90 | 3.3 |
| -60 | 2.9 |
| -30 | 1.2 |
| 0 | 0.1 |
| 30 | 1.1 |
| 60 | 2.8 |
| 90 | 3.2 |
| 120 | 2.9 |
| 150 | 1.2 |
| 180 | 0.0 |

Nc1ccc(-c2ccc[nH]2)cc1:

| C4-C5-C6-C7 angle (degrees) | torsional energy (kcal/mol) |
| --- | --- |
| -150 | 0.0 |
| -120 | 1.1 |
| -90 | 2.4 |
| -60 | 1.1 |
| -30 | 0.0 |
| 0 | 0.4 |
| 30 | 0.0 |
| 60 | 1.1 |
| 90 | 2.4 |
| 120 | 1.1 |
| 150 | 0.0 |
| 180 | 0.4 |

CC[C@@H](Cl)C(C)(C)C:

| C1-C2-C3-Cl4 angle (degrees) | torsional energy (kcal/mol) |
| --- | --- |
| -150 | 7.8 |
| -120 | 10.1 |
| -90 | 4.4 |
| -60 | 2.4 |
| -30 | 3.7 |
| 0 | 5.0 |
| 30 | 2.2 |
| 60 | 0.0 |
| 90 | 1.3 |
| 120 | 2.8 |
| 150 | 3.0 |
| 180 | 3.7 |

O=C/C=C/C=C/F:

| O1-C2-C3-C4 angle (degrees) | torsional energy (kcal/mol) |
| --- | --- |
| -150 | 1.6 |
| -120 | 5.9 |
| -90 | 8.8 |
| -60 | 5.9 |
| -30 | 2.6 |
| 0 | 1.5 |
| 30 | 2.6 |
| 60 | 5.9 |
| 90 | 8.8 |
| 120 | 5.9 |
| 150 | 1.6 |
| 180 | 0.0 |

CSc1cccnc1CF:

| C1-S2-C3-C4 angle (degrees) | torsional energy (kcal/mol) |
| --- | --- |
| -150 | 2.7 |
| -120 | 0.8 |
| -90 | 0.2 |
| -60 | 1.1 |
| -30 | 0.1 |
| 0 | 0.3 |
| 30 | 0.1 |
| 60 | 1.1 |
| 90 | 0.2 |
| 120 | 0.8 |
| 150 | 2.7 |
| 180 | 4.3 |

O=C(O)c1ccccc1 (benzoic acid):

| O1-C2-C4-C5 angle (degrees) | torsional energy (kcal/mol) |
| --- | --- |
| -150 | 1.1 |
| -120 | 4.2 |
| -90 | 6.5 |
| -60 | 4.4 |
| -30 | 1.2 |
| 0 | 0.0 |
| 30 | 1.2 |
| 60 | 4.4 |
| 90 | 6.5 |
| 120 | 4.2 |
| 150 | 1.1 |
| 180 | 0.0 |